# Tautomeric equilibria, calculated (isolated molecules, 298.15 K, ±0.4 kcal/mol)

tautomer A: tautomer B, ΔH (A to B) (kcal/mol), ΔG (A to B) (kcal/mol), B at equilibrium (%)
O=CCC#CCBr: OC=CC#CCBr, 4.0, 4.3, <1
CC(CC1CC1)C(N)=O: CC(CC1CC1)=C(N)O, 24.5, 24.8, <1
CC(CC1CC1)C(N)=O: CC(CC1CC1)C(=N)O, 11.5, 12.1, <1
Oc1cnc(C(F)(F)F)nc1: O=C1C=NC(C(F)(F)F)=NC1, 21.2, 20.6, <1